Conformers (calculated, gas phase, atoms numbered as in the SMILES, hydrogens last, machine-learned potential, ±0.4 kJ/mol)

O=C(CF)C(=O)CB(O)O

conformer  shape                                                                                                                    energy above the lowest (kJ/mol)
1          O1-C2-C3-F4 3°; O1-C2-C5-O6 167°; C2-C5-C7-B8 73°; C5-C7-B8-O9 121°; C7-B8-O9-H15 178°; hydrogen bond O10-H···O1 1.94 Å  0.0
2          O1-C2-C3-F4 0°; O1-C2-C5-O6 -169°; C2-C5-C7-B8 73°; C5-C7-B8-O9 -179°; C7-B8-O9-H15 1°                                   8.5
3          O1-C2-C3-F4 -2°; O1-C2-C5-O6 -171°; C2-C5-C7-B8 -75°; C5-C7-B8-O9 66°; C7-B8-O9-H15 -1°; hydrogen bond O9-H···O1 1.99 Å  10.7
4          O1-C2-C3-F4 1°; O1-C2-C5-O6 -179°; C2-C5-C7-B8 65°; C5-C7-B8-O9 -164°; C7-B8-O9-H15 -179°                                17.6
5          O1-C2-C3-F4 127°; O1-C2-C5-O6 153°; C2-C5-C7-B8 62°; C5-C7-B8-O9 -145°; C7-B8-O9-H15 -179°                               26.4

C#Cn1nnc(S[C@@]2(B(O)OC(N)=O)CCO[C@H](Br)C2)n1

conformer  shape                                                                                                                                                                                         energy above the lowest (kJ/mol)
1          N5-C6-S7-C8 -106°; C6-S7-C8-B9 72°; S7-C8-B9-O10 117°; C8-B9-O10-H23 178°; C8-B9-O11-C12 173°; hydrogen bond O10-H···O14 1.83 Å                                                               0.0
2          N5-C6-S7-C8 64°; C6-S7-C8-B9 57°; S7-C8-B9-O10 100°; C8-B9-O10-H23 -177°; C8-B9-O11-C12 174°; hydrogen bond O10-H···O14 1.86 Å                                                                0.5
3          N5-C6-S7-C8 93°; C6-S7-C8-B9 52°; S7-C8-B9-O10 -112°; C8-B9-O10-H23 179°; C8-B9-O11-C12 -174°; S7 on C8 axial; B9 on C8 equatorial; Br19 on C18 equatorial; hydrogen bond O10-H···O14 1.83 Å  2.7
4          N5-C6-S7-C8 81°; C6-S7-C8-B9 -48°; S7-C8-B9-O10 115°; C8-B9-O10-H23 -179°; C8-B9-O11-C12 171°; hydrogen bond O10-H···O14 1.82 Å                                                               8.0
5          N5-C6-S7-C8 -99°; C6-S7-C8-B9 49°; S7-C8-B9-O10 81°; C8-B9-O10-H23 -6°; C8-B9-O11-C12 164°; hydrogen bond N13-H···O10 1.99 Å                                                                  36.3

CC(=O)OCNC(=O)Cc1ccncc1

conformer  shape                                                                                      energy above the lowest (kJ/mol)
1          C1-C2-O4-C5 -174°; C2-O4-C5-N6 65°; O4-C5-N6-C7 76°; C5-N6-C7-O8 23°; N6-C7-C9-C10 80°     0.0
2          C1-C2-O4-C5 -179°; C2-O4-C5-N6 65°; O4-C5-N6-C7 76°; C5-N6-C7-O8 20°; N6-C7-C9-C10 69°     1.4
3          C1-C2-O4-C5 177°; C2-O4-C5-N6 68°; O4-C5-N6-C7 97°; C5-N6-C7-O8 2°; N6-C7-C9-C10 -68°      5.4
4          C1-C2-O4-C5 -177°; C2-O4-C5-N6 164°; O4-C5-N6-C7 -82°; C5-N6-C7-O8 163°; N6-C7-C9-C10 81°  12.5
5          C1-C2-O4-C5 177°; C2-O4-C5-N6 -179°; O4-C5-N6-C7 85°; C5-N6-C7-O8 6°; N6-C7-C9-C10 -5°     13.6

CC(=O)N[C@@H]1N[C@@H](Oc2ncc[nH]2)CC[C@@H]2OCO[C@@H]12

conformer  shape                                                                                                      energy above the lowest (kJ/mol)
1          C1-C2-N4-C5 -173°; C2-N4-C5-N6 -65°; N6-C7-O8-C9 -159°; C7-O8-C9-N10 -4°; hydrogen bond N6-H···O3 2.16 Å   0.0
2          C1-C2-N4-C5 -172°; C2-N4-C5-N6 -83°; N6-C7-O8-C9 -64°; C7-O8-C9-N10 -76°; hydrogen bond N13-H···O3 1.91 Å  3.6
3          C1-C2-N4-C5 -6°; C2-N4-C5-N6 -137°; N6-C7-O8-C9 -80°; C7-O8-C9-N10 -1°; hydrogen bond N4-H···N10 2.10 Å    10.1
4          C1-C2-N4-C5 -178°; C2-N4-C5-N6 69°; N6-C7-O8-C9 58°; C7-O8-C9-N10 0°; hydrogen bond N6-H···N10 2.26 Å      12.4
5          C1-C2-N4-C5 -168°; C2-N4-C5-N6 73°; N6-C7-O8-C9 -76°; C7-O8-C9-N10 12°                                     14.6